## Conformers, calculated (isolated molecules, atoms numbered as in the SMILES, hydrogens last, ±0.1 kcal/mol)

### CCNC(=O)[C@](N)(C(N)=O)[C@@H]1CCCN[C@@H]1C#CN

{"conformer": "1", "shape": "C1-C2-N3-C4 -83°; C2-N3-C4-O5 0°; N3-C4-C6-N7 163°; C4-C6-N7-H26 142°; C4-C6-C8-N9 114°; C6 on C11 equatorial; C17 on C16 axial; hydrogen bond N3-H···O10 1.99 Å; hydrogen bond N7-H···O5 2.05 Å", "delta_e_kcal_per_mol": 0.00}
{"conformer": "2", "shape": "C1-C2-N3-C4 -84°; C2-N3-C4-O5 -1°; N3-C4-C6-N7 162°; C4-C6-N7-H26 22°; C4-C6-C8-N9 113°; C6 on C11 equatorial; C17 on C16 axial; hydrogen bond N3-H···O10 1.99 Å; hydrogen bond N7-H···O5 2.05 Å", "delta_e_kcal_per_mol": 0.46}
{"conformer": "3", "shape": "C1-C2-N3-C4 -170°; C2-N3-C4-O5 4°; N3-C4-C6-N7 165°; C4-C6-N7-H26 20°; C4-C6-C8-N9 114°; C6 on C11 equatorial; C17 on C16 axial; hydrogen bond N3-H···O10 1.99 Å; hydrogen bond N7-H···O5 2.05 Å", "delta_e_kcal_per_mol": 0.49}
{"conformer": "4", "shape": "C1-C2-N3-C4 -85°; C2-N3-C4-O5 -3°; N3-C4-C6-N7 -2°; C4-C6-N7-H26 127°; C4-C6-C8-N9 -52°; C6 on C11 equatorial; C17 on C16 axial; hydrogen bond N3-H···N7 2.04 Å; hydrogen bond N7-H···O10 2.06 Å; hydrogen bond N9-H···O5 1.97 Å", "delta_e_kcal_per_mol": 0.75}
{"conformer": "5", "shape": "C1-C2-N3-C4 149°; C2-N3-C4-O5 10°; N3-C4-C6-N7 -11°; C4-C6-N7-H26 179°; C4-C6-C8-N9 -17°; C6 on C11 equatorial; C17 on C16 axial; hydrogen bond N9-H···O5 1.89 Å", "delta_e_kcal_per_mol": 3.43}

### CC(=O)N1C[C@H]1O

{"conformer": "1", "shape": "C1-C2-N4-C5 62°; C5-C6-O7-H14 114°; hydrogen bond O7-H···O3 2.07 Å", "delta_e_kcal_per_mol": 0.00}
{"conformer": "2", "shape": "C1-C2-N4-C5 152°; C5-C6-O7-H14 43°", "delta_e_kcal_per_mol": 0.05}
{"conformer": "3", "shape": "C1-C2-N4-C5 145°; C5-C6-O7-H14 43°", "delta_e_kcal_per_mol": 0.42}
{"conformer": "4", "shape": "C1-C2-N4-C5 -152°; C5-C6-O7-H14 7°", "delta_e_kcal_per_mol": 1.97}

### C=C(CO/C=C/C(C)=O)c1ccc(C)cc1

{"conformer": "1", "shape": "C1-C2-C3-O4 124°; C2-C3-O4-C5 177°; C3-O4-C5-C6 0°; C5-C6-C7-C8 0°; C1-C2-C10-C11 151°", "delta_e_kcal_per_mol": 0.00}
{"conformer": "2", "shape": "C1-C2-C3-O4 139°; C2-C3-O4-C5 -70°; C3-O4-C5-C6 -2°; C5-C6-C7-C8 -1°; C1-C2-C10-C11 147°", "delta_e_kcal_per_mol": 0.04}
{"conformer": "3", "shape": "C1-C2-C3-O4 -140°; C2-C3-O4-C5 69°; C3-O4-C5-C6 3°; C5-C6-C7-C8 2°; C1-C2-C10-C11 -145°", "delta_e_kcal_per_mol": 0.05}
{"conformer": "4", "shape": "C1-C2-C3-O4 0°; C2-C3-O4-C5 -179°; C3-O4-C5-C6 1°; C5-C6-C7-C8 1°; C1-C2-C10-C11 -140°", "delta_e_kcal_per_mol": 0.26}
{"conformer": "5", "shape": "C1-C2-C3-O4 1°; C2-C3-O4-C5 -179°; C3-O4-C5-C6 0°; C5-C6-C7-C8 -179°; C1-C2-C10-C11 42°", "delta_e_kcal_per_mol": 0.37}

### C=C(CO/C=C\C(C)=O)c1ccc(C)cc1

{"conformer": "1", "shape": "C1-C2-C3-O4 -124°; C2-C3-O4-C5 70°; C3-O4-C5-C6 -156°; C5-C6-C7-C8 3°; C1-C2-C10-C11 -140°", "delta_e_kcal_per_mol": 0.00}
{"conformer": "2", "shape": "C1-C2-C3-O4 128°; C2-C3-O4-C5 173°; C3-O4-C5-C6 -171°; C5-C6-C7-C8 2°; C1-C2-C10-C11 -32°", "delta_e_kcal_per_mol": 0.88}
{"conformer": "3", "shape": "C1-C2-C3-O4 -5°; C2-C3-O4-C5 -78°; C3-O4-C5-C6 175°; C5-C6-C7-C8 -1°; C1-C2-C10-C11 34°", "delta_e_kcal_per_mol": 0.90}
{"conformer": "4", "shape": "C1-C2-C3-O4 114°; C2-C3-O4-C5 95°; C3-O4-C5-C6 -161°; C5-C6-C7-C8 2°; C1-C2-C10-C11 -51°", "delta_e_kcal_per_mol": 1.52}
{"conformer": "5", "shape": "C1-C2-C3-O4 -110°; C2-C3-O4-C5 -91°; C3-O4-C5-C6 168°; C5-C6-C7-C8 0°; C1-C2-C10-C11 -131°", "delta_e_kcal_per_mol": 1.55}